Chair cut from silver, Ag40, calculated:

Root-mean-square spreads of the atoms along three axes (Å): as cut 4.8 × 3.5 × 2.6, relaxed 2.8 × 2.5 × 1.9

Energy released: 30.0 eV, error not measured

* * *

Dumbbell cut from silicon carbide, C18H48Si17, heated, 1.5 ps at each temperature:

| temperature (K) | bonds left from before heating | pieces | outcome |
| --- | --- | --- | --- |
| 300 | 100% | 1 | holds its shape |
| 700 | 100% | 1 | holds its shape |
| 1100 | 100% | 1 | holds its shape |
| 1600 | 100% | 1 | holds its shape |
| 2200 | 100% | 1 | holds its shape |

* * *

Pyramid cut from gold, Au38, heated, 1.5 ps at each temperature:

temperature (K),bonds left from before heating,pieces,outcome
300,100%,1,bends but holds
700,98%,1,bends but holds
1100,93%,1,bends but holds
1600,81%,1,rearranges
2200,65%,1,loses its order

* * *

Skateboard cut from different solids and heated, 1.5 ps at each temperature:

| cut from | atoms | 300 K | 700 K | 1100 K | 1600 K | 2200 K |
| --- | --- | --- | --- | --- | --- | --- |
| gallium nitride | Ga10N10 | bends but holds | bends but holds | bends but holds | bends but holds | rearranges |
| silicon | H70Si56 | holds its shape | holds its shape | holds its shape | holds its shape | bends but holds |
| table salt | Na29Cl29 | loses its shape without heat | loses its shape without heat | loses its shape without heat | loses its shape without heat | loses its shape without heat |
| magnesium oxide | Mg33O33 | bends but holds | folds up | bends but holds | bends but holds | rearranges |
| silver chloride | Ag28Cl28 | loses its shape without heat | loses its shape without heat | loses its shape without heat | loses its shape without heat | loses its shape without heat |
| zinc oxide | Zn18O18 | bends but holds | bends but holds | rearranges | rearranges | loses its order |
| lithium fluoride | Li30F30 | loses its shape without heat | loses its shape without heat | loses its shape without heat | loses its shape without heat | loses its shape without heat |
| copper | Cu62 | loses its shape without heat | loses its shape without heat | loses its shape without heat | loses its shape without heat | loses its shape without heat |
| zinc sulfide | Zn10S10 | loses its shape without heat | loses its shape without heat | loses its shape without heat | loses its shape without heat | loses its shape without heat |
| calcium oxide | Ca30O30 | loses its shape without heat | loses its shape without heat | loses its shape without heat | loses its shape without heat | loses its shape without heat |
| diamond | C35H38 | holds its shape | holds its shape | holds its shape | holds its shape | bends but holds |
| silicon carbide | C28H78Si32 | holds its shape | holds its shape | holds its shape | bends but holds | folds up |
| potassium bromide | K31Br31 | loses its shape without heat | loses its shape without heat | loses its shape without heat | loses its shape without heat | loses its shape without heat |
| silver | Ag60 | loses its shape without heat | loses its shape without heat | loses its shape without heat | loses its shape without heat | loses its shape without heat |
| germanium | Ge63H78 | holds its shape | holds its shape | holds its shape | holds its shape | loses a piece |

* * *

Table cut from silver chloride, Ag16Cl16:

Root-mean-square spreads of the atoms along three axes (Å): as cut 4.8 × 3.1 × 2.8, relaxed 3.2 × 2.2 × 1.9

Energy released: 12.4 eV, ±2%

* * *

Wagon cut from zinc sulfide, Zn18S18:

Root-mean-square spreads of the atoms along three axes (Å): as cut 4.0 × 3.6 × 1.9, relaxed 3.7 × 2.1 × 1.7

Energy released: 36.4 eV, ±2%